# Calculated tautomers (gas phase, 298.15 K, from a machine-learned potential, ±0.6 kcal/mol)

{"tautomer_a": "NC(=O)C(NC(=O)c1ccccc1)C1CC1", "tautomer_b": "N=C(O)C(NC(=O)c1ccccc1)C1CC1", "delta_h_a_to_b_kcal_per_mol": 13.7, "delta_g_a_to_b_kcal_per_mol": 14.2}
{"tautomer_a": "NC(=O)C(NC(=O)c1ccccc1)C1CC1", "tautomer_b": "N=C(O)C(N=C(O)c1ccccc1)C1CC1", "delta_h_a_to_b_kcal_per_mol": 26.8, "delta_g_a_to_b_kcal_per_mol": 26.9}
{"tautomer_a": "NC(=O)C(NC(=O)c1ccccc1)C1CC1", "tautomer_b": "NC(O)=C(N=C(O)c1ccccc1)C1CC1", "delta_h_a_to_b_kcal_per_mol": 30.1, "delta_g_a_to_b_kcal_per_mol": 30.8}
{"tautomer_a": "NC(=O)C(NC(=O)c1ccccc1)C1CC1", "tautomer_b": "NC(=O)C(N=C(O)c1ccccc1)C1CC1", "delta_h_a_to_b_kcal_per_mol": 9.6, "delta_g_a_to_b_kcal_per_mol": 10.5}
{"tautomer_a": "NC(=O)C(O)NC(=O)c1ccccc1", "tautomer_b": "NC(O)C(=O)N=C(O)c1ccccc1", "delta_h_a_to_b_kcal_per_mol": 19.6, "delta_g_a_to_b_kcal_per_mol": 19.3}
{"tautomer_a": "NC(=O)C(O)NC(=O)c1ccccc1", "tautomer_b": "NC(O)C(=O)NC(=O)c1ccccc1", "delta_h_a_to_b_kcal_per_mol": 12.1, "delta_g_a_to_b_kcal_per_mol": 12.0}
{"tautomer_a": "NC(=O)C(O)NC(=O)c1ccccc1", "tautomer_b": "NC(=O)C(O)N=C(O)c1ccccc1", "delta_h_a_to_b_kcal_per_mol": 10.1, "delta_g_a_to_b_kcal_per_mol": 10.2}
{"tautomer_a": "NC(=O)C(O)NC(=O)c1ccccc1", "tautomer_b": "N=C(O)C(O)N=C(O)c1ccccc1", "delta_h_a_to_b_kcal_per_mol": 22.4, "delta_g_a_to_b_kcal_per_mol": 22.9}
{"tautomer_a": "NC(=O)C(S)NC(=O)c1ccccc1", "tautomer_b": "NC(=O)C(S)N=C(O)c1ccccc1", "delta_h_a_to_b_kcal_per_mol": 11.6, "delta_g_a_to_b_kcal_per_mol": 12.3}
{"tautomer_a": "NC(=O)C(S)NC(=O)c1ccccc1", "tautomer_b": "NC(O)C(=S)N=C(O)c1ccccc1", "delta_h_a_to_b_kcal_per_mol": 26.0, "delta_g_a_to_b_kcal_per_mol": 27.1}
{"tautomer_a": "NC(=O)C(S)NC(=O)c1ccccc1", "tautomer_b": "NC(O)C(=S)NC(=O)c1ccccc1", "delta_h_a_to_b_kcal_per_mol": 20.9, "delta_g_a_to_b_kcal_per_mol": 22.0}
{"tautomer_a": "NC(=O)C(S)NC(=O)c1ccccc1", "tautomer_b": "NC(O)=C(S)N=C(O)c1ccccc1", "delta_h_a_to_b_kcal_per_mol": 30.7, "delta_g_a_to_b_kcal_per_mol": 30.8}
{"tautomer_a": "NC(=O)CNC(=O)c1ccccc1", "tautomer_b": "NC(O)=CN=C(O)c1ccccc1", "delta_h_a_to_b_kcal_per_mol": 29.9, "delta_g_a_to_b_kcal_per_mol": 29.6}
{"tautomer_a": "NC(=O)CNC(=O)c1ccccc1", "tautomer_b": "N=C(O)CNC(=O)c1ccccc1", "delta_h_a_to_b_kcal_per_mol": 11.9, "delta_g_a_to_b_kcal_per_mol": 12.4}
{"tautomer_a": "NC(=O)CNC(=O)c1ccccc1", "tautomer_b": "NC(O)=CNC(=O)c1ccccc1", "delta_h_a_to_b_kcal_per_mol": 20.1, "delta_g_a_to_b_kcal_per_mol": 20.6}
{"tautomer_a": "NC(=O)CNC(=O)c1ccccc1", "tautomer_b": "NC(=O)CN=C(O)c1ccccc1", "delta_h_a_to_b_kcal_per_mol": 11.4, "delta_g_a_to_b_kcal_per_mol": 11.8}